Calculated geometry (gas phase, Å, at the energy minimum)

29
C12H15NO
C 0.3958 -1.6201 -2.0658
H -1.0430 1.5895 2.4933
C -0.3154 0.1396 -0.4129
C 0.4833 -1.0823 -0.7841
C -1.3985 2.0096 1.5498
O 1.9457 3.1780 1.2952
H -1.2066 -0.7804 1.2939
H -0.6647 0.6148 -1.3452
H -0.5699 2.7918 -0.2530
C -0.1914 2.2918 0.6626
H 1.3924 1.2426 -0.0615
H 0.2547 4.1823 1.7207
H -1.9289 2.9384 1.7684
H 1.0238 -3.1772 -3.4019
N 0.4977 1.0584 0.3749
C 1.2954 -1.7127 0.1600
C -2.3178 1.0156 0.8474
C 1.0990 -2.7729 -2.4023
H 1.3767 -1.2886 1.1512
H -2.1874 -0.8946 -0.1660
H 2.6289 -3.3405 0.5635
C 0.7453 3.2923 1.2844
H -2.7519 1.4962 -0.0346
H -0.2241 -1.1311 -2.8068
C -1.5482 -0.2287 0.4152
C 1.9027 -3.3973 -1.4561
H 2.4520 -4.2914 -1.7147
C 2.0010 -2.8621 -0.1750
H -3.1468 0.7391 1.4993

Structure: O=C[C@@H]1CCC[C@H](c2ccccc2)N1